## Geometry and vibrations (computed, isolated molecules, Å, at the energy minimum)

### O=S(=O)(c1nnno1)[C@H]1CCC[C@@H]2CSC[C@H]21, C9H13N3O3S2

Harmonic vibrations (cm^-1): 26, 52, 71, 107, 110, 136, 154, 180, 224, 247, 255, 311, 319, 335, 352, 379, 416, 460, 511, 515, 545, 606, 613, 676, 687, 716, 740, 744, 766, 803, 860, 873, 903, 917, 949, 958, 982, 1027, 1052, 1062, 1066, 1071, 1086, 1094, 1133, 1142, 1156, 1196, 1205, 1232, 1254, 1267, 1283, 1296, 1319, 1323, 1341, 1352, 1362, 1379, 1393, 1399, 1399, 1409, 1440, 1487, 1492, 1496, 1502, 1505, 1521, 2999, 3013, 3038, 3045, 3052, 3059, 3065, 3066, 3083, 3094, 3114, 3122, 3127
Zero-point energy: 610.8 kJ/mol
Entropy at 298.15 K (vibrations below 60 cm^-1 counted as 60): 515.4 J/(mol K)
Rotational constants (GHz): 0.593, 0.344, 0.250

30
O=S(=O)(c1nnno1)[C@H]1CCC[C@@H]2CSC[C@H]21
O -1.550 -1.520 0.607
C -0.771 1.481 0.148
H -0.013 3.477 0.506
N 2.024 -2.532 1.092
N 1.418 -3.819 2.750
H 1.319 1.355 -0.225
O 0.242 -3.396 2.038
H -1.548 0.856 0.594
C 0.083 -0.176 -2.130
H -2.126 2.357 -1.284
S 0.494 2.118 2.437
N 2.395 -3.304 2.179
O -0.489 -2.905 -1.157
H 1.911 0.260 1.845
H -2.042 -0.078 -1.764
C 0.545 0.700 0.193
H -1.473 3.095 1.433
C -1.170 1.832 -1.277
C 0.563 -0.535 -0.716
H -0.425 2.515 -1.700
H 0.034 -1.075 -2.741
C 0.734 -2.641 1.080
H 1.571 -0.954 -0.769
H 0.859 0.466 -2.555
C -1.247 0.572 -2.136
C -0.542 2.690 1.044
C 0.867 0.509 1.670
H 0.232 -0.252 2.124
H -1.503 0.830 -3.164
S -0.393 -1.926 -0.123

### O=S(=O)(c1nnno1)c1[nH]nc(F)c1F, C4HF2N5O3S

Harmonic vibrations (cm^-1): 32, 36, 47, 112, 142, 152, 237, 258, 308, 312, 337, 358, 383, 404, 513, 566, 590, 599, 630, 676, 680, 704, 709, 737, 798, 944, 1021, 1027, 1051, 1185, 1220, 1284, 1309, 1328, 1411, 1435, 1448, 1503, 1528, 1611, 1651, 3653
Zero-point energy: 208.9 kJ/mol
Entropy at 298.15 K (vibrations below 60 cm^-1 counted as 60): 468.0 J/(mol K)
Rotational constants (GHz): 0.995, 0.387, 0.349

16
O=S(=O)(c1nnno1)c1[nH]nc(F)c1F
N -0.085 0.545 1.874
N 0.466 1.693 2.263
N 1.958 -1.951 -1.948
C -0.160 1.816 0.099
C -0.493 0.566 0.581
N 1.323 -1.068 -1.088
O -0.113 -2.565 -1.819
C 0.431 2.461 1.190
C 0.108 -1.507 -1.072
N 1.189 -2.820 -2.390
O -1.523 -1.725 0.913
F 0.910 3.680 1.214
O -2.211 -0.398 -1.091
F -0.333 2.286 -1.115
H -0.223 -0.206 2.530
S -1.244 -0.808 -0.141

### O=S(=O)(c1nnns1)[C@H]1OCN[C@H]2N[C@H](/C=N\c3nnn[nH]3)C[C@@H]21, C9H12N10O3S2

Harmonic vibrations (cm^-1): 15, 21, 28, 37, 46, 55, 72, 107, 123, 145, 157, 188, 200, 218, 260, 267, 297, 314, 328, 351, 374, 380, 431, 476, 519, 523, 536, 571, 588, 606, 611, 619, 648, 666, 674, 696, 731, 740, 750, 768, 812, 821, 827, 877, 919, 921, 926, 955, 997, 1006, 1025, 1046, 1054, 1072, 1076, 1087, 1094, 1105, 1120, 1132, 1147, 1159, 1188, 1193, 1209, 1223, 1236, 1249, 1259, 1276, 1295, 1302, 1320, 1332, 1338, 1346, 1367, 1393, 1399, 1413, 1417, 1419, 1422, 1449, 1466, 1498, 1509, 1539, 1563, 1700, 2966, 3040, 3052, 3080, 3091, 3102, 3124, 3157, 3166, 3531, 3560, 3666
Zero-point energy: 682.9 kJ/mol
Entropy at 298.15 K (vibrations below 60 cm^-1 counted as 60): 626.2 J/(mol K)
Rotational constants (GHz): 0.454, 0.096, 0.087

36
O=S(=O)(c1nnns1)[C@H]1OCN[C@H]2N[C@H](/C=N\c3nnn[nH]3)C[C@@H]21
N -4.494 -1.656 -3.295
H 0.907 0.600 -2.686
C -0.904 0.087 -1.848
C 1.872 -0.353 3.911
C 2.875 1.329 0.273
S 3.349 -0.591 4.692
N -3.337 0.229 -2.476
O 2.657 -1.568 1.798
S 1.438 -1.033 2.328
H 3.719 1.981 0.467
H -0.801 -0.804 -2.464
H -5.250 -1.177 -3.752
N -2.721 -2.147 -2.179
N -4.409 -2.992 -3.284
H 1.325 -0.640 -0.398
N -3.345 -3.276 -2.609
C -3.451 -1.141 -2.625
C -2.219 0.749 -2.133
N 2.813 0.358 5.961
H 0.160 0.898 1.978
O 0.275 -1.845 2.475
H 0.140 2.141 -0.369
H 2.214 2.795 -0.968
H 3.230 0.311 0.127
C 0.623 0.100 -0.003
H -1.509 0.257 0.263
H -1.011 -1.370 -0.202
C 0.770 1.371 -0.835
C 0.994 0.463 1.425
N 1.056 0.411 4.588
O 2.076 1.362 1.473
H -2.212 1.832 -2.032
N 2.153 1.790 -0.889
C -0.799 -0.315 -0.339
N 0.187 1.044 -2.128
N 1.629 0.800 5.755

### O=S(=O)(c1nnns1)[C@H]1OCN[C@@H]2N[C@H](/C=N/c3nnn[nH]3)C[C@@H]21, C9H12N10O3S2

Harmonic vibrations (cm^-1): 14, 18, 25, 33, 39, 57, 99, 103, 112, 138, 144, 184, 194, 208, 239, 240, 295, 327, 334, 343, 374, 388, 414, 446, 490, 526, 555, 569, 587, 605, 609, 622, 646, 665, 702, 728, 730, 740, 752, 783, 801, 807, 841, 877, 890, 907, 920, 946, 982, 1007, 1011, 1026, 1036, 1070, 1073, 1086, 1098, 1115, 1125, 1133, 1142, 1174, 1179, 1194, 1213, 1223, 1248, 1254, 1268, 1287, 1302, 1306, 1323, 1342, 1352, 1366, 1376, 1385, 1390, 1393, 1400, 1419, 1424, 1470, 1475, 1503, 1507, 1519, 1573, 1693, 3017, 3051, 3070, 3071, 3078, 3086, 3089, 3128, 3163, 3518, 3549, 3664
Zero-point energy: 681.9 kJ/mol
Entropy at 298.15 K (vibrations below 60 cm^-1 counted as 60): 628.3 J/(mol K)
Rotational constants (GHz): 0.547, 0.086, 0.082

36
O=S(=O)(c1nnns1)[C@H]1OCN[C@@H]2N[C@H](/C=N/c3nnn[nH]3)C[C@@H]21
S 0.420 0.905 -3.415
O -0.986 1.261 -1.204
H -2.055 -2.549 4.262
S -1.797 2.399 -4.921
C -1.761 0.041 -1.058
C 0.332 1.072 -1.610
C 1.684 -1.139 1.126
H 2.733 -1.446 1.163
N -0.900 4.512 -4.052
C -0.442 2.377 -3.914
H 0.862 2.011 -1.436
N -0.458 -0.916 6.294
N 0.335 -0.756 5.204
H -1.908 -0.399 -2.044
H 0.850 0.876 0.955
N -0.079 3.569 -3.525
N -1.838 4.067 -4.804
C 0.169 -1.311 -0.699
N -1.488 -1.647 6.020
C 1.579 0.246 0.441
H -2.706 0.382 -0.650
C 1.209 -1.052 2.542
O -0.396 -0.184 -3.868
N 0.114 -1.598 2.907
O 1.785 1.015 -3.816
N 0.928 -2.054 0.276
H 2.527 0.775 0.422
C 1.068 -0.099 -0.961
H 0.010 -1.898 -1.605
H 1.829 -0.491 3.244
N -1.153 -0.918 -0.203
H 1.905 -0.396 -1.595
H 0.336 -2.674 0.814
H -1.089 -0.580 0.750
N -1.371 -1.976 4.725
C -0.251 -1.425 4.237

### O=S(=O)(c1nnns1)N(c1cc(CO)no1)C(F)F, C6H5F2N5O4S2

Harmonic vibrations (cm^-1): 22, 24, 35, 43, 58, 61, 71, 110, 140, 153, 177, 226, 268, 304, 309, 320, 330, 345, 394, 419, 464, 530, 551, 585, 600, 623, 632, 649, 666, 675, 725, 746, 768, 836, 925, 948, 971, 987, 1010, 1031, 1052, 1089, 1100, 1130, 1146, 1158, 1201, 1214, 1235, 1244, 1314, 1373, 1378, 1415, 1417, 1434, 1464, 1473, 1507, 1527, 1670, 3058, 3118, 3176, 3294, 3838
Zero-point energy: 375.4 kJ/mol
Entropy at 298.15 K (vibrations below 60 cm^-1 counted as 60): 576.5 J/(mol K)
Rotational constants (GHz): 0.478, 0.240, 0.203

24
O=S(=O)(c1nnns1)N(c1cc(CO)no1)C(F)F
H -0.473 1.593 -2.887
H 2.576 -2.206 2.801
N -0.221 0.996 -0.912
C 1.754 -0.850 1.402
C 2.839 -1.248 2.350
N -4.202 -1.712 -1.077
C 1.632 0.360 0.662
O -0.085 -1.005 0.283
C -2.769 0.158 -0.923
N 0.736 -1.649 1.202
H 2.310 -0.175 3.882
S -1.729 1.529 -0.522
F 0.432 -0.188 -2.745
N -3.733 -1.324 -2.206
N -2.907 -0.252 -2.155
F 1.438 1.668 -2.302
C 0.241 1.055 -2.272
C 0.471 0.188 -0.001
H 3.774 -1.371 1.807
O -1.771 1.657 0.888
O -2.040 2.576 -1.422
S -3.642 -0.769 0.183
O 3.083 -0.244 3.318
H 2.286 1.211 0.645

### O=S(=O)(c1nnon1)c1cccc2nncnc12, C8H4N6O3S

Harmonic vibrations (cm^-1): 26, 42, 50, 102, 146, 163, 181, 195, 273, 287, 305, 346, 390, 413, 448, 469, 530, 547, 565, 590, 630, 638, 661, 675, 694, 738, 795, 842, 857, 874, 950, 969, 974, 1013, 1022, 1027, 1035, 1073, 1080, 1144, 1184, 1200, 1247, 1256, 1280, 1312, 1408, 1418, 1434, 1439, 1482, 1507, 1530, 1555, 1610, 1650, 3203, 3211, 3215, 3221
Zero-point energy: 353.6 kJ/mol
Entropy at 298.15 K (vibrations below 60 cm^-1 counted as 60): 490.4 J/(mol K)
Rotational constants (GHz): 0.626, 0.363, 0.281

22
O=S(=O)(c1nnon1)c1cccc2nncnc12
C 0.680 0.436 0.109
C 1.276 -1.160 2.341
O 0.319 -1.561 -2.385
O -3.583 0.583 -1.180
S -0.507 -1.678 -1.235
N -3.282 0.596 -2.553
C -1.899 -0.605 -1.502
C 0.804 2.463 -0.836
O -1.022 -2.937 -0.808
H 0.221 -2.726 1.260
N 0.364 1.232 -0.935
C 0.556 -1.699 1.246
C 1.695 0.142 2.323
H 2.248 0.584 3.140
C 0.277 -0.925 0.150
N -2.269 -0.115 -2.736
H 1.489 -1.791 3.190
N 1.525 3.002 0.190
H 0.584 3.149 -1.641
C 1.395 0.956 1.203
N 1.811 2.252 1.209
N -2.681 -0.198 -0.553